Conformers, calculated (isolated molecules, atoms numbered as in the SMILES, hydrogens last, ±0.004 eV)

**CC(C)CC[C@H](Cl)P(C)C**

conformer: shape, ΔE (eV)
- 1: C1-C2-C4-C5 175°; C2-C4-C5-C6 -171°; C4-C5-C6-Cl7 -63°; C5-C6-P8-C9 73°, 0.000
- 2: C1-C2-C4-C5 -180°; C2-C4-C5-C6 -55°; C4-C5-C6-Cl7 -59°; C5-C6-P8-C9 -72°, 0.027
- 3: C1-C2-C4-C5 -62°; C2-C4-C5-C6 -176°; C4-C5-C6-Cl7 -64°; C5-C6-P8-C9 73°, 0.032
- 4: C1-C2-C4-C5 175°; C2-C4-C5-C6 -172°; C4-C5-C6-Cl7 -63°; C5-C6-P8-C9 -71°, 0.041
- 5: C1-C2-C4-C5 -65°; C2-C4-C5-C6 -175°; C4-C5-C6-Cl7 66°; C5-C6-P8-C9 -166°, 0.052

**CC(C)CC[C@H](F)Cl**

- 1: C1-C2-C4-C5 -175°; C2-C4-C5-C6 171°; C4-C5-C6-F7 -175°, 0.000
- 2: C1-C2-C4-C5 -63°; C2-C4-C5-C6 -174°; C4-C5-C6-F7 -62°, 0.003
- 3: C1-C2-C4-C5 -180°; C2-C4-C5-C6 56°; C4-C5-C6-F7 -180°, 0.006
- 4: C1-C2-C4-C5 -57°; C2-C4-C5-C6 -60°; C4-C5-C6-F7 -58°, 0.015
- 5: C1-C2-C4-C5 -63°; C2-C4-C5-C6 175°; C4-C5-C6-F7 -175°, 0.031

**CC(C)CC[C@H](N)Cl**

- 1: C1-C2-C4-C5 63°; C2-C4-C5-C6 171°; C4-C5-C6-N7 -174°; C5-C6-N7-H21 -179°, 0.000
- 2: C1-C2-C4-C5 176°; C2-C4-C5-C6 -173°; C4-C5-C6-N7 -64°; C5-C6-N7-H21 -58°, 0.005
- 3: C1-C2-C4-C5 -180°; C2-C4-C5-C6 -57°; C4-C5-C6-N7 -60°; C5-C6-N7-H21 -179°, 0.006
- 4: C1-C2-C4-C5 -62°; C2-C4-C5-C6 -178°; C4-C5-C6-N7 -64°; C5-C6-N7-H21 -180°, 0.038
- 5: C1-C2-C4-C5 58°; C2-C4-C5-C6 71°; C4-C5-C6-N7 -72°; C5-C6-N7-H21 -179°, 0.069

**CC(C)CC[C@H](O)Cl**

- 1: C1-C2-C4-C5 -62°; C2-C4-C5-C6 -173°; C4-C5-C6-O7 -63°; C5-C6-O7-H21 178°, 0.000
- 2: C1-C2-C4-C5 -63°; C2-C4-C5-C6 -176°; C4-C5-C6-O7 -174°; C5-C6-O7-H21 180°, 0.001
- 3: C1-C2-C4-C5 -179°; C2-C4-C5-C6 57°; C4-C5-C6-O7 180°; C5-C6-O7-H21 179°, 0.002
- 4: C1-C2-C4-C5 -62°; C2-C4-C5-C6 -173°; C4-C5-C6-O7 58°; C5-C6-O7-H21 179°, 0.012
- 5: C1-C2-C4-C5 -62°; C2-C4-C5-C6 -180°; C4-C5-C6-O7 -64°; C5-C6-O7-H21 179°, 0.032

**C[C@H](Cl)CCB(O)O**

- 1: C1-C2-C4-C5 -179°; C2-C4-C5-B6 62°; C4-C5-B6-O7 -157°; C5-B6-O7-H17 4°; C5-B6-O8-H18 178°, 0.000
- 2: C1-C2-C4-C5 178°; C2-C4-C5-B6 -83°; C4-C5-B6-O7 -46°; C5-B6-O7-H17 -179°; C5-B6-O8-H18 -8°, 0.040
- 3: C1-C2-C4-C5 -63°; C2-C4-C5-B6 -63°; C4-C5-B6-O7 -17°; C5-B6-O7-H17 -177°; C5-B6-O8-H18 -2°, 0.062

**C[C@H](Cl)CCCN**

- 1: C1-C2-C4-C5 179°; C2-C4-C5-C6 53°; C4-C5-C6-N7 54°; C5-C6-N7-H18 -178°, 0.000
- 2: C1-C2-C4-C5 -175°; C2-C4-C5-C6 176°; C4-C5-C6-N7 -63°; C5-C6-N7-H18 174°, 0.017
- 3: C1-C2-C4-C5 -175°; C2-C4-C5-C6 176°; C4-C5-C6-N7 64°; C5-C6-N7-H18 -62°, 0.045
- 4: C1-C2-C4-C5 179°; C2-C4-C5-C6 58°; C4-C5-C6-N7 172°; C5-C6-N7-H18 61°, 0.048
- 5: C1-C2-C4-C5 179°; C2-C4-C5-C6 55°; C4-C5-C6-N7 60°; C5-C6-N7-H18 171°, 0.049